## Computed vibrations of CS(=O)(=O)c1occ2ccccc12, C9H8O3S (isolated molecules, harmonic)

Frequencies (harmonic, cm-1): 36, 80, 129, 199, 206, 215, 261, 315, 336, 361, 438, 476, 502, 540, 551, 567, 632, 646, 731, 751, 757, 780, 788, 858, 910, 971, 978, 978, 999, 1002, 1022, 1146, 1160, 1178, 1188, 1200, 1272, 1287, 1352, 1389, 1402, 1419, 1445, 1460, 1463, 1496, 1580, 1584, 1686, 3059, 3164, 3177, 3187, 3197, 3209, 3227, 3284
Zero-point energy: 408.1 kJ/mol
Entropy at 298.15 K (vibrations below 60 cm^-1 counted as 60): 430.7 J/(mol K)
Rotational constants (GHz): 1.572, 0.525, 0.432